Distorted molecules, calculated positions (Å), displacements from the relaxed shape (Å), forces (eV/Å, ±0.009) and work on the way back, half of force times distance (eV). Atoms in the order of the SMILES, hydrogens last

## CO/C(CO)=N\CP(C)C

Positions:
C1 -2.19 2.51 -0.67
O2 -1.48 1.28 -0.11
C3 -0.42 1.30 0.62
C4 0.21 2.61 1.06
O5 1.32 2.45 1.83
N6 0.22 0.28 0.92
C7 -0.29 -0.99 0.55
P8 0.46 -1.55 -1.11
C9 2.15 -1.81 -0.51
C10 -0.17 -3.20 -1.09
H11 -2.36 3.09 0.27
H12 -3.02 2.17 -1.19
H13 -1.36 3.09 -1.18
H14 0.43 3.29 0.12
H15 -0.55 3.19 1.56
H16 1.43 1.51 1.84
H17 -1.38 -1.07 0.41
H18 0.04 -1.78 1.20
H19 2.21 -2.46 0.30
H20 2.63 -0.91 -0.27
H21 2.69 -2.20 -1.25
H22 -1.19 -3.30 -1.35
H23 0.13 -3.78 -0.16
H24 0.39 -3.68 -1.92

Displacements:
C1 -0.12 0.01 -0.08
O2 0.02 0.01 0.04
C3 -0.04 -0.01 0.02
C4 0.03 -0.03 0.02
O5 -0.02 -0.01 0.03
N6 0.00 0.02 -0.05
C7 0.00 0.04 0.01
P8 -0.01 -0.05 -0.03
C9 -0.03 0.00 -0.01
C10 -0.03 0.04 0.06
H11 0.01 -0.04 0.02
H12 -0.06 -0.05 -0.04
H13 0.03 0.04 0.06
H14 0.02 0.04 -0.04
H15 0.03 0.02 -0.06
H16 -0.01 0.02 -0.02
H17 0.00 -0.03 0.00
H18 0.06 0.00 -0.09
H19 0.00 0.03 -0.05
H20 0.00 -0.05 -0.07
H21 -0.09 0.03 0.06
H22 0.02 -0.06 -0.01
H23 0.07 -0.01 0.06
H24 0.03 0.08 0.05

Forces:
C1 5.09 0.88 3.84
O2 -3.51 0.46 -2.42
C3 1.74 2.33 0.14
C4 -1.26 2.30 -2.62
O5 0.65 0.60 0.53
N6 0.85 -1.68 1.31
C7 -0.07 -1.09 -1.55
P8 -0.46 1.99 0.62
C9 -2.27 1.08 1.09
C10 2.12 -2.02 0.46
H11 -0.77 -0.29 -1.16
H12 -1.33 -0.54 -1.06
H13 -1.53 -0.83 -0.20
H14 -0.24 -1.47 1.42
H15 -0.21 0.12 0.45
H16 0.45 -1.30 0.19
H17 0.25 0.31 0.21
H18 0.06 0.04 0.62
H19 -0.06 -1.07 1.57
H20 0.36 1.46 0.50
H21 2.30 -1.83 -3.29
H22 -1.17 0.03 0.04
H23 -0.70 0.63 -0.96
H24 -0.27 -0.12 0.27

Work:
C1 0.45
O2 0.08
C3 0.05
C4 0.08
O5 0.00
N6 0.05
C7 0.03
P8 0.06
C9 -0.03
C10 0.06
H11 0.01
H12 -0.07
H13 0.05
H14 0.06
H15 0.02
H16 0.02
H17 0.00
H18 0.03
H19 0.06
H20 0.05
H21 0.23
H22 0.01
H23 0.06
H24 0.00

Sum of the work: 1.34 eV. Energy above the relaxed shape: 1.34 eV

## C=C(C)C/C(=N\CN)OC

Positions:
C1 -1.66 1.40 1.57
C2 -1.66 0.49 0.58
C3 -2.06 0.75 -0.71
C4 -0.89 -0.88 0.91
C5 0.23 -1.04 -0.09
N6 1.53 -0.63 -0.05
C7 2.03 0.29 1.07
N8 1.94 1.79 0.68
O9 -0.02 -1.71 -1.17
C10 1.01 -2.00 -2.19
H11 -1.14 1.10 2.57
H12 -2.10 2.32 1.52
H13 -2.55 1.84 -0.71
H14 -1.26 0.83 -1.56
H15 -2.84 0.06 -1.08
H16 -1.53 -1.62 0.39
H17 -0.50 -0.83 1.86
H18 2.88 -0.08 1.38
H19 1.16 0.19 1.92
H20 2.54 1.73 -0.08
H21 0.90 2.10 0.51
H22 0.52 -2.42 -2.95
H23 1.74 -2.45 -1.91
H24 1.35 -1.09 -2.63

Displacements:
C1 -0.10 0.00 -0.03
C2 -0.17 -0.02 -0.02
C3 -0.03 -0.04 0.05
C4 -0.05 -0.04 0.11
C5 -0.10 -0.01 0.05
N6 0.02 -0.06 0.00
C7 0.16 0.01 -0.01
N8 0.03 0.10 -0.08
O9 0.02 0.06 0.03
C10 0.05 -0.05 0.01
H11 0.01 -0.08 -0.01
H12 -0.07 -0.04 0.06
H13 -0.05 0.06 0.10
H14 -0.02 0.08 -0.05
H15 -0.07 0.02 -0.03
H16 0.03 0.01 -0.19
H17 0.02 0.12 0.03
H18 0.01 -0.06 -0.01
H19 -0.05 0.04 -0.01
H20 0.04 -0.11 -0.03
H21 -0.08 0.10 0.00
H22 0.03 0.14 0.02
H23 -0.08 0.01 -0.12
H24 0.07 -0.09 -0.03

Forces:
C1 2.01 -3.29 1.98
C2 3.52 -1.32 5.02
C3 -2.29 3.44 -5.76
C4 -1.50 1.80 -5.94
C5 6.37 2.58 1.32
N6 -1.94 0.49 1.16
C7 -10.62 1.98 -0.93
N8 -1.83 -2.25 2.62
O9 -1.34 -2.16 -2.38
C10 -7.14 7.22 -0.14
H11 -1.20 0.70 -1.81
H12 -1.02 2.19 -0.29
H13 0.86 -2.33 -0.17
H14 -1.13 -0.51 1.86
H15 0.41 0.21 0.01
H16 -0.38 -0.58 1.95
H17 0.22 -0.81 2.41
H18 4.86 -1.11 1.56
H19 2.52 0.25 -1.29
H20 0.60 1.13 -2.46
H21 2.94 -1.25 -0.16
H22 -2.28 -2.32 -2.54
H23 7.95 -5.39 3.95
H24 0.41 1.33 0.03

Work:
C1 0.13
C2 0.34
C3 0.18
C4 0.33
C5 0.30
N6 0.03
C7 0.84
N8 0.24
O9 0.11
C10 0.36
H11 0.02
H12 0.02
H13 0.10
H14 0.06
H15 0.01
H16 0.19
H17 0.01
H18 -0.05
H19 0.05
H20 0.01
H21 0.18
H22 0.22
H23 0.58
H24 0.05

Sum of the work: 4.31 eV. Energy above the relaxed shape: 4.32 eV

## O=CN1C[C@H]1c1ccncc1

Positions:
O1 -1.48 3.05 -1.09
C2 -0.32 2.97 -0.76
N3 0.19 2.07 -0.30
C4 1.53 1.59 -0.85
C5 -0.11 0.67 -0.84
C6 -0.09 -0.67 -0.02
C7 -0.57 -1.71 -0.79
C8 -0.72 -2.87 0.41
N9 -0.37 -2.93 1.49
C10 0.08 -1.66 2.16
C11 0.12 -0.70 1.26
H12 0.19 3.87 -0.32
H13 1.22 1.77 -1.82
H14 2.16 1.23 -0.35
H15 -0.63 0.68 -1.61
H16 -0.84 -1.85 -1.62
H17 -1.17 -3.86 -0.18
H18 0.22 -1.96 3.22
H19 0.67 0.29 1.90

Displacements:
O1 0.12 -0.01 -0.08
C2 0.14 -0.08 -0.14
N3 -0.01 0.16 -0.14
C4 0.21 0.23 0.06
C5 -0.11 0.02 -0.01
C6 0.06 -0.10 -0.03
C7 0.04 0.04 -0.24
C8 -0.01 0.01 0.15
N9 0.01 -0.03 -0.06
C10 0.02 0.09 0.08
C11 -0.07 -0.13 -0.10
H12 0.02 -0.08 0.23
H13 -0.35 -0.06 0.03
H14 0.01 0.23 -0.03
H15 -0.01 -0.01 0.10
H16 0.06 -0.05 -0.03
H17 -0.10 -0.05 -0.02
H18 -0.09 -0.18 0.09
H19 0.14 -0.04 0.05

Forces:
O1 -1.76 0.14 -1.82
C2 -8.51 17.29 -3.06
N3 10.25 -20.51 7.09
C4 -14.41 4.30 -6.54
C5 7.60 1.00 9.69
C6 -2.52 3.23 -9.30
C7 4.00 -0.33 17.76
C8 -4.68 -2.14 -17.67
N9 3.50 1.59 13.07
C10 -1.51 -6.06 -1.39
C11 4.51 5.59 9.30
H12 0.15 0.54 -1.62
H13 2.56 0.26 -2.30
H14 9.21 -5.03 6.96
H15 -4.27 0.09 -7.28
H16 -3.60 -1.55 -11.41
H17 1.03 2.04 1.74
H18 0.32 1.61 -0.73
H19 -1.89 -2.07 -2.48

Work:
O1 0.03
C2 1.07
N3 2.19
C4 1.21
C5 0.46
C6 0.10
C7 2.06
C8 1.31
N9 0.40
C10 0.34
C11 0.99
H12 0.21
H13 0.49
H14 0.64
H15 0.34
H16 -0.10
H17 0.12
H18 0.19
H19 0.15

Sum of the work: 12.20 eV. Energy above the relaxed shape: 11.82 eV

## C=C[C@H](CCl)O/C=C/c1ccccc1

Positions:
C1 0.93 3.09 -0.05
C2 1.83 2.42 0.21
C3 2.27 1.16 -0.64
C4 3.57 1.41 -1.42
Cl5 4.18 -0.04 -2.04
O6 1.18 0.75 -1.63
C7 0.24 0.05 -1.17
C8 -0.04 -0.31 0.08
C9 -1.24 -1.14 0.44
C10 -1.78 -2.05 -0.42
C11 -2.84 -2.78 -0.01
C12 -3.44 -2.60 1.21
C13 -3.01 -1.73 2.14
C14 -1.83 -1.01 1.64
H15 0.18 2.88 -0.84
H16 0.65 3.99 0.54
H17 2.56 2.64 1.01
H18 2.50 0.27 0.00
H19 4.32 1.81 -0.66
H20 3.35 2.14 -2.22
H21 -0.36 -0.31 -2.04
H22 0.41 0.10 0.93
H23 -1.32 -2.28 -1.39
H24 -3.30 -3.53 -0.73
H25 -4.34 -3.26 1.46
H26 -3.25 -1.65 3.07
H27 -1.46 -0.21 2.45

Displacements:
C1 0.09 -0.05 0.03
C2 -0.07 0.05 0.04
C3 0.00 0.01 -0.02
C4 0.04 -0.02 -0.01
Cl5 -0.02 0.00 0.10
O6 -0.10 -0.04 -0.06
C7 0.01 0.01 -0.03
C8 0.05 -0.04 -0.04
C9 -0.01 -0.03 -0.03
C10 -0.01 0.02 -0.02
C11 0.03 0.05 0.02
C12 0.02 0.06 -0.01
C13 -0.09 0.00 0.04
C14 -0.01 -0.04 -0.09
H15 0.02 -0.02 0.04
H16 0.01 -0.02 0.02
H17 -0.02 0.03 0.03
H18 0.05 -0.03 -0.04
H19 0.02 -0.04 0.10
H20 0.04 0.01 -0.01
H21 0.00 -0.02 -0.05
H22 -0.06 -0.05 -0.01
H23 -0.02 -0.04 -0.03
H24 -0.04 0.03 -0.01
H25 -0.03 0.00 -0.04
H26 0.12 -0.05 -0.01
H27 -0.04 0.03 0.03

Forces:
C1 -15.80 11.55 -3.73
C2 15.76 -11.91 3.20
C3 -0.87 -0.06 0.03
C4 -1.02 2.43 1.41
Cl5 0.73 -1.56 -0.91
O6 5.44 3.38 0.16
C7 -3.44 -2.84 -0.51
C8 -1.97 -0.86 0.51
C9 2.21 1.68 -0.89
C10 0.45 -1.38 -2.07
C11 -1.68 -1.69 -2.15
C12 -3.61 -2.78 1.10
C13 5.64 1.22 -7.57
C14 -1.83 2.05 6.05
H15 0.69 0.00 0.34
H16 0.41 -0.72 -0.47
H17 -0.54 -0.23 -0.48
H18 -0.67 0.59 -0.23
H19 -0.97 -0.23 -1.12
H20 0.49 -0.48 0.51
H21 0.17 0.16 1.06
H22 0.96 0.57 0.77
H23 -0.19 0.28 0.49
H24 0.70 0.96 1.12
H25 1.28 0.88 -0.45
H26 -2.08 0.64 5.88
H27 -0.26 -1.64 -2.08

Work:
C1 1.06
C2 0.79
C3 0.00
C4 0.05
Cl5 0.05
O6 0.34
C7 0.02
C8 0.04
C9 0.02
C10 0.00
C11 0.09
C12 0.13
C13 0.41
C14 0.30
H15 -0.01
H16 0.00
H17 0.01
H18 0.02
H19 0.06
H20 0.00
H21 0.03
H22 0.05
H23 0.01
H24 0.01
H25 0.01
H26 0.17
H27 0.05

Sum of the work: 3.68 eV. Energy above the relaxed shape: 3.50 eV

## C=C(C)c1cc(SC)on1

Positions:
C1 2.13 -1.78 -0.88
C2 2.02 -0.79 -0.05
C3 2.99 -0.30 0.80
C4 0.40 0.06 -0.35
C5 -0.59 -0.48 -0.70
C6 -1.38 0.40 -0.33
S7 -3.16 0.67 -1.09
C8 -3.74 1.18 0.52
O9 -0.95 1.32 0.37
N10 0.30 0.88 0.59
H11 1.48 -2.05 -1.51
H12 3.17 -2.27 -0.89
H13 4.02 -0.69 0.58
H14 2.38 -0.22 1.94
H15 3.10 0.81 0.67
H16 -0.60 -1.33 -1.58
H17 -3.71 0.66 1.20
H18 -3.42 2.19 0.82
H19 -4.77 1.58 0.32

Displacements:
C1 -0.07 0.01 0.07
C2 0.08 -0.03 0.09
C3 0.03 -0.10 -0.01
C4 -0.23 0.18 -0.20
C5 -0.05 -0.03 0.21
C6 0.07 -0.07 0.18
S7 -0.09 -0.10 -0.04
C8 0.07 -0.17 0.03
O9 -0.03 0.03 -0.05
N10 -0.10 -0.02 -0.06
H11 0.02 0.13 0.12
H12 0.00 0.00 0.06
H13 0.12 0.06 -0.14
H14 -0.22 0.05 0.10
H15 -0.04 -0.04 0.06
H16 0.08 -0.09 0.03
H17 0.06 0.09 -0.05
H18 -0.11 -0.05 -0.02
H19 0.08 0.00 0.06

Forces:
C1 7.78 -0.25 3.70
C2 -5.80 1.27 -3.64
C3 0.72 3.94 4.72
C4 22.22 -0.33 7.43
C5 -8.33 -13.73 -11.90
C6 -14.08 2.35 -3.99
S7 2.80 -0.57 2.04
C8 -3.13 12.13 -11.92
O9 -1.16 3.27 3.91
N10 3.36 5.12 2.07
H11 -5.10 -2.22 -4.95
H12 -1.93 0.34 -0.09
H13 -1.13 -0.26 1.11
H14 2.61 -0.81 -2.65
H15 -0.14 -0.80 -0.13
H16 -0.67 2.24 2.63
H17 0.52 -10.00 11.67
H18 1.14 -0.43 -0.25
H19 0.34 -1.27 0.22

Work:
C1 0.14
C2 0.41
C3 0.21
C4 3.33
C5 0.84
C6 0.93
S7 0.14
C8 1.32
O9 0.03
N10 0.28
H11 0.49
H12 0.00
H13 0.15
H14 0.44
H15 -0.01
H16 0.09
H17 0.73
H18 0.05
H19 -0.02

Sum of the work: 9.55 eV. Energy above the relaxed shape: 9.75 eV